Vibrations of CC(C)c1cc(-c2ccc(Cl)cc2)[nH]n1, C12H13ClN2, calculated (isolated molecules, harmonic)

Frequencies (harmonic, cm-1): 21, 42, 55, 75, 116, 164, 202, 233, 251, 270, 295, 328, 344, 414, 419, 449, 485, 509, 518, 540, 639, 659, 696, 729, 733, 754, 812, 841, 850, 907, 934, 965, 975, 982, 983, 995, 1035, 1060, 1100, 1122, 1123, 1142, 1162, 1198, 1204, 1222, 1284, 1314, 1329, 1348, 1353, 1402, 1417, 1421, 1446, 1476, 1493, 1497, 1497, 1509, 1519, 1540, 1606, 1621, 1658, 3031, 3033, 3060, 3103, 3110, 3119, 3121, 3182, 3194, 3214, 3215, 3256, 3677
Zero-point energy: 142.4 kcal/mol
Entropy at 298.15 K (vibrations below 60 cm^-1 counted as 60): 495.0 J/(mol K)
Rotational constants (GHz): 1.871, 0.193, 0.183